Vibrations of C/C=C\OCCC, C6H12O (calculated, isolated molecules, harmonic)

Frequencies (harmonic, cm-1): 40, 60, 123, 146, 201, 230, 286, 390, 445, 510, 652, 750, 780, 883, 911, 938, 951, 968, 1038, 1062, 1115, 1140, 1154, 1201, 1269, 1305, 1326, 1380, 1398, 1410, 1420, 1446, 1486, 1496, 1501, 1502, 1514, 1514, 1727, 3016, 3036, 3038, 3041, 3074, 3092, 3104, 3116, 3128, 3135, 3140, 3190
Zero-point energy: 447 kJ/mol
Entropy at 298.15 K (vibrations below 60 cm^-1 counted as 60): 386.9 J/(mol K)
Rotational constants (GHz): 4.382, 1.504, 1.293